One bond to hydrogen stretched or pressed: calculated positions (Å) and forces (eV/Å, ±0.009); atoms in the order of the SMILES, hydrogens last

molecule	bond	relaxed length (Å)	length (Å)	force on H, away from its neighbour (eV/Å)	energy above the relaxed shape (eV)
COC[C@H](C)OC(=O)CCC(=O)O	C1–H16	1.09	1.00	3.68	0.15

COC[C@H](C)OC(=O)CCC(=O)O

atom	x (Å)	y (Å)	z (Å)	Fx (eV/Å)	Fy (eV/Å)	Fz (eV/Å)
C1	2.64	-0.25	-0.61	1.46	2.26	-2.19
O2	1.70	0.74	-0.98	-0.07	0.09	-0.05
C3	0.69	0.27	-1.84	0.03	0.03	0.00
C4	-0.22	-0.79	-1.23	0.00	0.00	-0.01
C5	-1.30	-1.21	-2.20	0.00	-0.02	0.00
O6	-0.81	-0.18	-0.06	0.00	0.01	0.01
C7	-1.07	-1.00	0.97	-0.01	0.01	0.02
O8	-0.99	-2.20	0.92	0.00	-0.02	0.00
C9	-1.48	-0.23	2.20	0.04	0.00	0.00
C10	-1.19	1.27	2.12	0.01	0.01	0.01
C11	0.26	1.49	1.75	0.01	-0.03	0.01
O12	1.16	0.78	2.11	-0.01	0.02	-0.01
O13	0.42	2.55	0.95	-0.01	0.00	0.00
H14	3.03	-0.76	-1.50	0.04	0.06	-0.03
H15	3.45	0.26	-0.10	0.04	0.04	-0.05
H16	2.25	-0.92	0.02	-1.49	-2.46	2.30
H17	1.13	-0.15	-2.75	-0.01	0.00	0.00
H18	0.09	1.14	-2.11	0.00	-0.01	0.01
H19	0.35	-1.66	-0.90	0.01	-0.01	0.00
H20	-1.90	-0.36	-2.50	0.00	0.00	0.00
H21	-1.95	-1.95	-1.72	0.00	0.01	-0.01
H22	-0.86	-1.66	-3.09	-0.01	0.01	0.01
H23	-2.55	-0.40	2.36	-0.03	-0.01	0.00
H24	-0.95	-0.69	3.03	-0.01	0.01	-0.01
H25	-1.82	1.77	1.40	0.00	0.00	0.00
H26	-1.36	1.73	3.10	0.00	0.00	-0.01
H27	1.32	2.48	0.60	0.00	0.00	-0.01